Calculated electron affinities of radicals (isolated molecules, 298.15 K, ±0.7 kcal/mol)

radical	anion	electron affinity (kcal/mol)
CP(c1c(N)c(N[NH])nn1C(=O)OCC(N)=O)C(S)[N+](=O)[O-]	CP(c1c(N)c(N[NH-])nn1C(=O)OCC(N)=O)C(S)[N+](=O)[O-]	39.5
CP(c1c(N)c(NN)nn1C(=O)O[CH]C(N)=O)C(S)[N+](=O)[O-]	CP(c1c(N)c(NN)nn1C(=O)O[CH-]C(N)=O)C(S)[N+](=O)[O-]	44.3
CP(c1c(N)c([N]N)nn1C(=O)OCC(N)=O)C(S)[N+](=O)[O-]	CP(c1c(N)c([N-]N)nn1C(=O)OCC(N)=O)C(S)[N+](=O)[O-]	51.2
CP(c1c([NH])c(NN)nn1C(=O)OCC(N)=O)C(S)[N+](=O)[O-]	CP(c1c([NH-])c(NN)nn1C(=O)OCC(N)=O)C(S)[N+](=O)[O-]	62.1
CP(c1c(N)c(NN)nn1C(=O)OCC(N)=O)C([S])[N+](=O)[O-]	CP(c1c(N)c(NN)nn1C(=O)OCC(N)=O)C([S-])[N+](=O)[O-]	75.4
CP(c1c(N)c(NN)nn1C(=O)OCC([NH])=O)C(S)[N+](=O)[O-]	CP(c1c(N)c(NN)nn1C(=O)OCC([NH-])=O)C(S)[N+](=O)[O-]	90.5